Reaction enthalpies from bond strengths (computed, gas phase, 298.15 K, bond dissociation enthalpies in kJ/mol, ±2 kJ/mol)

Cc1nc(Cl)cs1 + chlorine (ClCl) -> hydrogen chloride (Cl) + ClCc1nc(Cl)cs1; broken H-C in Cc1nc(Cl)cs1 370.5, Cl-Cl in chlorine (ClCl) 242.0; formed H-Cl in hydrogen chloride (Cl) 431.1, C-Cl in ClCc1nc(Cl)cs1 284.5; ΔH 612.5 - 715.6 = -103.1 kJ/mol